## Vibrations, computed (isolated molecules, harmonic)

### CCOc1ccc(SC(C)C)cc1, C11H16OS

Vibrational wavenumbers, cm⁻¹: 29, 38, 50, 78, 121, 143, 171, 228, 249, 255, 263, 284, 320, 338, 383, 410, 424, 431, 502, 534, 640, 655, 682, 729, 818, 824, 840, 849, 906, 937, 946, 955, 971, 979, 1028, 1073, 1092, 1122, 1125, 1145, 1152, 1190, 1191, 1194, 1273, 1282, 1312, 1317, 1328, 1352, 1403, 1404, 1418, 1432, 1439, 1490, 1494, 1494, 1503, 1510, 1514, 1525, 1537, 1615, 1646, 3014, 3028, 3035, 3050, 3053, 3058, 3102, 3112, 3121, 3124, 3134, 3142, 3187, 3194, 3206, 3222
Zero-point energy: 648.1 kJ/mol
Entropy at 298.15 K (vibrations below 60 cm^-1 counted as 60): 497.6 J/(mol K)
Rotational constants (GHz): 2.211, 0.269, 0.266

### CC(C)(C)c1cc[nH]c1NC(=O)Cc1csnn1, C12H16N4OS

Vibrational wavenumbers, cm⁻¹: 17, 30, 56, 71, 78, 101, 122, 148, 214, 216, 245, 251, 281, 297, 306, 315, 326, 358, 384, 388, 445, 480, 519, 548, 585, 590, 602, 629, 654, 672, 684, 707, 734, 744, 788, 816, 837, 854, 863, 899, 924, 942, 942, 954, 962, 965, 1004, 1041, 1054, 1070, 1102, 1140, 1167, 1179, 1204, 1246, 1266, 1271, 1283, 1307, 1319, 1353, 1357, 1400, 1405, 1424, 1431, 1467, 1483, 1486, 1488, 1490, 1509, 1511, 1522, 1540, 1541, 1561, 1661, 1721, 3027, 3028, 3032, 3058, 3099, 3102, 3108, 3110, 3113, 3115, 3145, 3256, 3261, 3281, 3557, 3617
Zero-point energy: 720.5 kJ/mol
Entropy at 298.15 K (vibrations below 60 cm^-1 counted as 60): 559.0 J/(mol K)
Rotational constants (GHz): 0.590, 0.258, 0.195